Isomers, computed (gas phase, 298.15 K, machine-learned potential, ±0.7 kcal/mol):

C12H14N3O3P

isomer                                 relative enthalpy (kcal/mol)
COc1nc(P(C)C)nc(C(=O)c2cocn2)c1C       0.0
CC(=O)Oc1c([C@@H](O)P(C)C)ccc2ncnnc12  6.1

C7H11NO3

isomer                          relative enthalpy (kcal/mol)
CC(=O)[C@@H]1C[C@H](CN)C(=O)O1  0.0
NC(=O)CC(=O)/C=C/CCO            7.6
C=C(C)COC(=N)CC(=O)O            11.3